Conformers (calculated, isolated molecules, atoms numbered as in the SMILES, hydrogens last, ±0.1 kcal/mol)

CC(=O)C[C@@H](Nc1ccc(C)cc1)C(=O)O:

conformer: shape, relative energy (kcal/mol)
1: C1-C2-C4-C5 -160°; C2-C4-C5-N6 -65°; C4-C5-N6-C7 -74°; C5-N6-C7-C8 135°; C4-C5-C14-O15 30°; hydrogen bond N6-H···O3 2.13 Å, 0.00
2: C1-C2-C4-C5 105°; C2-C4-C5-N6 65°; C4-C5-N6-C7 -152°; C5-N6-C7-C8 153°; C4-C5-C14-O15 74°; hydrogen bond N6-H···O3 2.12 Å, 0.91
3: C1-C2-C4-C5 177°; C2-C4-C5-N6 -64°; C4-C5-N6-C7 -153°; C5-N6-C7-C8 -138°; C4-C5-C14-O15 40°, 1.88
4: C1-C2-C4-C5 172°; C2-C4-C5-N6 -64°; C4-C5-N6-C7 -151°; C5-N6-C7-C8 53°; C4-C5-C14-O15 -137°, 2.33
5: C1-C2-C4-C5 176°; C2-C4-C5-N6 179°; C4-C5-N6-C7 -171°; C5-N6-C7-C8 -157°; C4-C5-C14-O15 -43°, 2.95

CC(=O)CN[C@@H](C(=O)O)S(C)(=O)=O:

1: C1-C2-C4-N5 -177°; C2-C4-N5-C6 -71°; C4-N5-C6-C7 146°; N5-C6-C7-O8 168°; C6-C7-O9-H21 0°; hydrogen bond O9-H···N5 1.94 Å, 0.00
2: C1-C2-C4-N5 -163°; C2-C4-N5-C6 99°; C4-N5-C6-C7 169°; N5-C6-C7-O8 -123°; C6-C7-O9-H21 -178°, 0.44
3: C1-C2-C4-N5 170°; C2-C4-N5-C6 163°; C4-N5-C6-C7 149°; N5-C6-C7-O8 173°; C6-C7-O9-H21 0°; hydrogen bond O9-H···N5 1.92 Å, 0.45
4: C1-C2-C4-N5 166°; C2-C4-N5-C6 -98°; C4-N5-C6-C7 -70°; N5-C6-C7-O8 48°; C6-C7-O9-H21 -177°, 1.32
5: C1-C2-C4-N5 178°; C2-C4-N5-C6 -74°; C4-N5-C6-C7 141°; N5-C6-C7-O8 123°; C6-C7-O9-H21 3°; hydrogen bond O9-H···O3 1.88 Å, 2.43

CC(=O)CN[C@@H](C(=O)O)c1ccccc1:

1: C1-C2-C4-N5 172°; C2-C4-N5-C6 -68°; C4-N5-C6-C7 163°; N5-C6-C7-O8 -5°; C6-C7-O9-H23 178°, 0.00
2: C1-C2-C4-N5 164°; C2-C4-N5-C6 159°; C4-N5-C6-C7 78°; N5-C6-C7-O8 -154°; C6-C7-O9-H23 -4°; hydrogen bond O9-H···N5 1.97 Å, 0.13
3: C1-C2-C4-N5 177°; C2-C4-N5-C6 -63°; C4-N5-C6-C7 -161°; N5-C6-C7-O8 28°; C6-C7-O9-H23 -176°, 0.89
4: C1-C2-C4-N5 -170°; C2-C4-N5-C6 67°; C4-N5-C6-C7 68°; N5-C6-C7-O8 15°; C6-C7-O9-H23 -177°, 1.01
5: C1-C2-C4-N5 165°; C2-C4-N5-C6 157°; C4-N5-C6-C7 161°; N5-C6-C7-O8 163°; C6-C7-O9-H23 4°; hydrogen bond O9-H···N5 1.91 Å, 1.08